**Calculated conformers of CN(C)/C(Cc1ccc(Cl)cc1)=N/O (gas phase, atoms numbered as in the SMILES, hydrogens last, machine-learned potential, ±0.4 kJ/mol)**

conformer: shape | relative energy (kJ/mol)
1: C1-N2-C4-C5 -44°; N2-C4-C5-C6 92°; C4-C5-C6-C7 39°; C4-N13-O14-H27 -175° | 0.0
2: C1-N2-C4-C5 36°; N2-C4-C5-C6 64°; C4-C5-C6-C7 45°; C4-N13-O14-H27 -179° | 3.9
3: C1-N2-C4-C5 173°; N2-C4-C5-C6 -84°; C4-C5-C6-C7 76°; C4-N13-O14-H27 180° | 7.3